**Computed conformers of C=C[C@@H](C=O)CC(C)=O (gas phase, atoms numbered as in the SMILES, hydrogens last, machine-learned potential, ±0.1 kcal/mol)**

| conformer | shape | relative energy (kcal/mol) |
| --- | --- | --- |
| 1 | C1-C2-C3-C4 110°; C2-C3-C4-O5 112°; C2-C3-C6-C7 175°; C3-C6-C7-C8 159° | 0.00 |
| 2 | C1-C2-C3-C4 -120°; C2-C3-C4-O5 126°; C2-C3-C6-C7 171°; C3-C6-C7-C8 150° | 0.54 |
| 3 | C1-C2-C3-C4 112°; C2-C3-C4-O5 155°; C2-C3-C6-C7 -67°; C3-C6-C7-C8 -173° | 1.08 |
| 4 | C1-C2-C3-C4 -27°; C2-C3-C4-O5 125°; C2-C3-C6-C7 68°; C3-C6-C7-C8 -172° | 1.16 |